Proton affinities, computed (isolated molecules, 298.15 K, ±0.02 eV)

**C1CC2OCCC2N1**

ion formed: atom | proton affinity (eV)
C1CC2OCCC2[NH2+]1: N | 9.805
C1CC2[OH+]CCC2N1: O | 8.821

**C1CC2OCOC2C1**

C1CC2OC[OH+]C2C1: O | 8.391

**C1CC2OCOC2CN1**

C1CC2OCOC2C[NH2+]1: N | 9.892
C1CC2[OH+]COC2CN1: O | 8.447

**C1CC2OCOCC2CO1**

C1OCC2C[OH+]CCC2O1: O | 8.754
C1CC2[OH+]COCC2CO1: O | 8.456
C1CC2OC[OH+]CC2CO1: O | 8.398

**C1CC2OCSC2C1**

C1CC2OC[SH+]C2C1: S | 8.765
C1CC2[OH+]CSC2C1: O | 8.370

**C1CC2OCSCC2N1**

C1CC2OCSCC2[NH2+]1: N | 9.951
C1CC2OC[SH+]CC2N1: S | 8.745
C1CC2[OH+]CSCC2N1: O | 8.421